**Computed acidities of NCC(=O)NCC=O (isolated molecules, 298.15 K, from a machine-learned potential, ±0.02 eV)**

| ion formed | atom | deprotonation enthalpy (eV) |
| --- | --- | --- |
| NCC(=O)[N-]CC=O | N | 15.139 |
| NCC(=O)N[CH-]C=O | C | 15.143 |
| N[CH-]C(=O)NCC=O | C | 16.018 |